Calculated conformers of Cc1ccc(CC[C@@H](Br)Oc2ccccc2)cc1 (gas phase, atoms numbered as in the SMILES, hydrogens last, ±0.1 kcal/mol)

conformer  shape                                                                                           ΔE (kcal/mol)
1          C4-C5-C6-C7 97°; C5-C6-C7-C8 -57°; C6-C7-C8-Br9 179°; C7-C8-O10-C11 159°; C8-O10-C11-C12 -169°  0.00
2          C4-C5-C6-C7 -79°; C5-C6-C7-C8 -55°; C6-C7-C8-Br9 179°; C7-C8-O10-C11 158°; C8-O10-C11-C12 11°   0.03
3          C4-C5-C6-C7 72°; C5-C6-C7-C8 56°; C6-C7-C8-Br9 65°; C7-C8-O10-C11 163°; C8-O10-C11-C12 -177°    0.60
4          C4-C5-C6-C7 101°; C5-C6-C7-C8 -55°; C6-C7-C8-Br9 176°; C7-C8-O10-C11 168°; C8-O10-C11-C12 -27°  0.87
5          C4-C5-C6-C7 -67°; C5-C6-C7-C8 -54°; C6-C7-C8-Br9 179°; C7-C8-O10-C11 167°; C8-O10-C11-C12 128°  0.96